Computed positions (Å) and forces (eV/Å, ±0.009), distorted molecules. Atoms in the order of the SMILES, hydrogens last

## CC(=O)O[C@H](CCF)[N+](=O)[O-]

Energy above the relaxed shape: 1.174 eV

Positions:
C1 -0.862 -1.706 -2.257
C2 -0.259 -1.559 -0.901
O3 0.079 -2.435 -0.158
O4 -0.118 -0.232 -0.581
C5 0.501 0.016 0.641
C6 0.360 1.484 0.973
C7 -1.087 1.872 1.151
F8 -1.636 1.134 2.192
N9 2.044 -0.322 0.403
O10 2.585 -0.309 1.596
O11 2.466 -0.482 -0.567
H12 -1.815 -1.181 -2.296
H13 -0.200 -1.251 -2.990
H14 -1.000 -2.758 -2.477
H15 0.138 -0.641 1.426
H16 0.789 2.074 0.161
H17 0.918 1.685 1.886
H18 -1.174 2.926 1.407
H19 -1.669 1.663 0.257

Forces:
C1 -0.026 -0.017 -0.017
C2 -0.051 0.089 0.042
O3 0.030 -0.013 -0.030
O4 -0.312 -0.041 -0.226
C5 0.545 -0.099 -0.720
C6 0.227 -0.097 -0.014
C7 -0.007 -0.016 0.017
F8 0.001 0.009 -0.011
N9 -6.509 2.720 17.030
O10 -0.237 -0.201 -2.946
O11 6.044 -2.265 -12.978
H12 0.017 -0.005 -0.002
H13 -0.005 0.001 -0.016
H14 -0.002 -0.004 -0.006
H15 0.340 -0.079 -0.072
H16 -0.020 0.048 0.012
H17 -0.004 -0.026 -0.042
H18 0.001 -0.004 0.001
H19 -0.033 -0.002 -0.025

Bond to hydrogen, length, relaxed length, force on H away from its neighbour:
C1–H12 1.089 1.089 -0.017
C1–H13 1.087 1.087 0.008
C1–H14 1.084 1.084 0.005
C5–H15 1.086 1.086 -0.118
C6–H16 1.092 1.092 0.009
C6–H17 1.089 1.089 -0.042
C7–H18 1.088 1.088 -0.004
C7–H19 1.087 1.087 0.039

## C(=C\C1CCC1)/C1CCC1

Energy above the relaxed shape: 9.698 eV

Positions:
C1 -0.502 0.329 0.008
C2 0.462 -0.513 0.157
C3 1.700 -0.199 0.436
C4 2.565 -0.864 1.810
C5 3.849 -1.083 1.027
C6 2.900 -1.074 -0.226
C7 -1.928 0.146 -0.131
C8 -2.767 1.019 0.420
C9 -3.819 0.989 -0.928
C10 -2.505 0.936 -1.745
H11 -0.094 1.576 -0.115
H12 0.039 -1.540 0.188
H13 2.044 0.752 0.441
H14 2.138 -1.902 1.987
H15 2.582 -0.076 2.586
H16 4.363 -1.877 1.111
H17 4.533 -0.410 1.083
H18 3.363 -0.527 -1.333
H19 2.608 -2.187 -0.724
H20 -2.133 -1.008 -0.590
H21 -2.723 2.057 0.587
H22 -3.300 0.617 1.246
H23 -4.353 0.349 -0.968
H24 -4.227 2.054 -1.105
H25 -1.960 1.802 -1.914
H26 -2.523 0.249 -2.808

Forces:
C1 -0.146 6.183 -0.652
C2 -6.007 -3.992 -0.343
C3 10.096 -4.648 2.355
C4 -1.677 0.112 -0.142
C5 -8.276 1.292 -2.623
C6 1.112 0.091 -5.341
C7 5.873 -5.016 -8.750
C8 -9.622 1.789 1.274
C9 13.821 17.991 1.762
C10 -0.731 -5.720 -1.060
H11 -1.426 -3.444 0.643
H12 1.043 0.177 0.098
H13 0.369 3.161 -0.252
H14 0.102 1.665 0.558
H15 -0.189 -1.114 0.201
H16 2.931 -6.438 1.081
H17 3.645 5.240 0.000
H18 -1.127 -1.373 3.107
H19 0.478 2.871 1.974
H20 -0.218 3.009 2.284
H21 1.632 1.036 -0.047
H22 -0.452 -0.144 1.408
H23 -11.801 -14.343 -0.935
H24 -0.340 -1.943 0.441
H25 0.723 1.751 0.005
H26 0.189 1.809 2.952

Bond to hydrogen, length, relaxed length, force on H away from its neighbour:
C1–H11 1.318 1.088 -3.760
C2–H12 1.111 1.089 -0.558
C3–H13 1.011 1.092 3.097
C4–H14 1.136 1.090 -1.472
C4–H15 1.106 1.088 -0.656
C5–H16 0.950 1.088 7.065
C5–H17 0.961 1.089 6.263
C6–H18 1.319 1.087 -3.573
C6–H19 1.254 1.091 -3.444
C7–H20 1.259 1.091 -3.556
C8–H21 1.052 1.091 1.083
C8–H22 1.062 1.087 1.376
C9–H23 0.834 1.088 18.597
C9–H24 1.154 1.087 -1.740
C10–H25 1.037 1.091 1.841
C10–H26 1.266 1.088 -3.464

## O=C(CC(F)(F)F)[C@H](O)c1cccs1

Energy above the relaxed shape: 0.281 eV

Positions:
O1 0.358 2.466 1.312
C2 0.152 1.565 0.533
C3 1.044 1.360 -0.675
C4 0.377 1.729 -1.977
F5 1.245 1.661 -2.986
F6 -0.561 0.975 -2.249
F7 -0.116 2.970 -1.946
C8 -1.011 0.601 0.788
O9 -1.636 0.941 1.993
C10 -0.527 -0.817 0.795
C11 -0.655 -1.749 -0.197
C12 0.015 -2.967 0.107
C13 0.637 -2.924 1.321
S14 0.409 -1.420 2.106
H15 1.352 0.318 -0.749
H16 1.915 1.999 -0.560
H17 -1.706 0.705 -0.053
H18 -1.216 1.760 2.292
H19 -1.206 -1.566 -1.107
H20 0.021 -3.833 -0.536
H21 1.190 -3.707 1.811

Forces:
O1 -0.019 0.035 0.047
C2 0.049 -0.024 -0.064
C3 0.371 0.254 0.155
C4 3.262 2.437 1.269
F5 0.657 0.222 -0.318
F6 -4.434 -3.622 -1.251
F7 0.127 0.741 0.102
C8 0.018 0.000 0.032
O9 -0.004 0.003 -0.006
C10 -0.002 0.006 0.007
C11 0.026 -0.012 0.017
C12 -0.002 -0.003 -0.007
C13 -0.004 -0.015 0.001
S14 -0.014 0.018 -0.017
H15 -0.004 0.007 -0.011
H16 0.007 -0.044 0.069
H17 -0.021 0.006 -0.010
H18 0.000 -0.009 -0.009
H19 -0.015 -0.002 -0.011
H20 -0.001 0.005 0.004
H21 0.002 -0.002 0.001

Bond to hydrogen, length, relaxed length, force on H away from its neighbour:
C3–H15 1.089 1.089 -0.007
C3–H16 1.086 1.086 -0.013
C8–H17 1.096 1.096 0.022
O9–H18 0.968 0.968 -0.010
C11–H19 1.079 1.079 0.017
C12–H20 1.079 1.079 -0.006
C13–H21 1.077 1.077 0.003